**Tautomers (computed, isolated molecules, 298.15 K, from a machine-learned potential, ±0.4 kcal/mol)**

{"tautomer_a": "CC(=N)C(O)NCCN", "tautomer_b": "CC(N)C(=O)NCCN", "delta_h_a_to_b_kcal_per_mol": -20.7, "delta_g_a_to_b_kcal_per_mol": -20.6, "b_at_equilibrium": ">99"}
{"tautomer_a": "CC(N)=C(O)NCCN", "tautomer_b": "CC(N)C(=O)NCCN", "delta_h_a_to_b_kcal_per_mol": -24.2, "delta_g_a_to_b_kcal_per_mol": -24.8, "b_at_equilibrium": ">99"}
{"tautomer_a": "C=C(N)C(O)NCCN", "tautomer_b": "CC(N)C(=O)NCCN", "delta_h_a_to_b_kcal_per_mol": -24.2, "delta_g_a_to_b_kcal_per_mol": -25.6, "b_at_equilibrium": ">99"}
{"tautomer_a": "CC(N)C(O)=NCCN", "tautomer_b": "CC(N)C(=O)NCCN", "delta_h_a_to_b_kcal_per_mol": -13.0, "delta_g_a_to_b_kcal_per_mol": -13.8, "b_at_equilibrium": ">99"}
{"tautomer_a": "C=CCC(N=O)C(C)C", "tautomer_b": "C=CCC(=NO)C(C)C", "delta_h_a_to_b_kcal_per_mol": -17.5, "delta_g_a_to_b_kcal_per_mol": -17.2, "b_at_equilibrium": ">99"}
{"tautomer_a": "Oc1ncc(Br)[nH]1", "tautomer_b": "Oc1nc(Br)c[nH]1", "delta_h_a_to_b_kcal_per_mol": -1.4, "delta_g_a_to_b_kcal_per_mol": -1.3, "b_at_equilibrium": 90}
{"tautomer_a": "O=c1[nH]cc(Br)[nH]1", "tautomer_b": "Oc1nc(Br)c[nH]1", "delta_h_a_to_b_kcal_per_mol": 6.6, "delta_g_a_to_b_kcal_per_mol": 6.9, "b_at_equilibrium": "<1"}
{"tautomer_a": "N=C(O)CNCC1CC1", "tautomer_b": "NC(=O)CNCC1CC1", "delta_h_a_to_b_kcal_per_mol": -12.6, "delta_g_a_to_b_kcal_per_mol": -13.7, "b_at_equilibrium": ">99"}
{"tautomer_a": "NC(O)=CNCC1CC1", "tautomer_b": "NC(=O)CNCC1CC1", "delta_h_a_to_b_kcal_per_mol": -21.1, "delta_g_a_to_b_kcal_per_mol": -21.3, "b_at_equilibrium": ">99"}
{"tautomer_a": "OC(=CF)OCF", "tautomer_b": "O=C(CF)OCF", "delta_h_a_to_b_kcal_per_mol": -24.6, "delta_g_a_to_b_kcal_per_mol": -24.7, "b_at_equilibrium": ">99"}